Bond dissociation enthalpies (computed, gas phase, 298.15 K, some bonds left out, ±2 kJ/mol)

C=CCCC(=O)OP(=O)(O)O

bond	radicals formed	bond dissociation enthalpy (kJ/mol)
C-C	[CH]=C (vinyl radical) + [CH2]CC(=O)OP(=O)(O)O	421
C-C	[CH2]C=C (allyl radical) + [CH2]C(=O)OP(=O)(O)O	299
C-C	[CH2]CC=C + O=[C]OP(=O)(O)O	405
C-O	C=CCC[C]=O + [O]P(=O)(O)O	425
O-P	C=CCCC([O])=O + O=[P](O)O	463
O-P	C=CCCC(=O)O[P](=O)O + [OH] (hydroxyl radical)	517
C-H	[CH]=CCCC(=O)OP(=O)(O)O + [H] (hydrogen atom)	465
C-H	C=[C]CCC(=O)OP(=O)(O)O + [H] (hydrogen atom)	452
C-H	C=C[CH]CC(=O)OP(=O)(O)O + [H] (hydrogen atom)	359
C-H	C=CC[CH]C(=O)OP(=O)(O)O + [H] (hydrogen atom)	392
O-H	C=CCCC(=O)OP([O])(=O)O + [H] (hydrogen atom)	486

CC#CCC(=O)OP(=O)(O)O

bond	radicals formed	bond dissociation enthalpy (kJ/mol)
C-C	[CH3] (methyl radical) + [C]#CCC(=O)OP(=O)(O)O	532
C-C	[C]#CC + [CH2]C(=O)OP(=O)(O)O	494
C-C	[CH2]C#CC + O=[C]OP(=O)(O)O	345
C-O	CC#CC[C]=O + [O]P(=O)(O)O	423
O-P	CC#CCC([O])=O + O=[P](O)O	461
O-P	CC#CCC(=O)O[P](=O)O + [OH] (hydroxyl radical)	517
C-H	[CH2]C#CCC(=O)OP(=O)(O)O + [H] (hydrogen atom)	384
C-H	CC#C[CH]C(=O)OP(=O)(O)O + [H] (hydrogen atom)	350
O-H	CC#CCC(=O)OP([O])(=O)O + [H] (hydrogen atom)	487

CC(=O)CC(=O)OP(=O)(O)O

bond	radicals formed	bond dissociation enthalpy (kJ/mol)
C-C	[CH3] (methyl radical) + O=[C]CC(=O)OP(=O)(O)O	360
C-C	C[C]=O (acetyl radical) + [CH2]C(=O)OP(=O)(O)O	322
C-C	[CH2]C(C)=O + O=[C]OP(=O)(O)O	368
C-O	CC(=O)C[C]=O + [O]P(=O)(O)O	420
O-P	CC(=O)CC([O])=O + O=[P](O)O	463
O-P	CC(=O)CC(=O)O[P](=O)O + [OH] (hydroxyl radical)	519
C-H	[CH2]C(=O)CC(=O)OP(=O)(O)O + [H] (hydrogen atom)	404
C-H	CC(=O)[CH]C(=O)OP(=O)(O)O + [H] (hydrogen atom)	388
O-H	CC(=O)CC(=O)OP([O])(=O)O + [H] (hydrogen atom)	486

CC(=O)NCC(=O)OP(=O)(O)O

bond	radicals formed	bond dissociation enthalpy (kJ/mol)
C-C	[CH3] (methyl radical) + O=[C]NCC(=O)OP(=O)(O)O	385
C-N	C[C]=O (acetyl radical) + [NH]CC(=O)OP(=O)(O)O	410
C-N	CC([NH])=O + [CH2]C(=O)OP(=O)(O)O	386
C-C	[CH2]NC(C)=O + O=[C]OP(=O)(O)O	378
C-O	CC(=O)NC[C]=O + [O]P(=O)(O)O	432
O-P	CC(=O)NCC([O])=O + O=[P](O)O	472
O-P	CC(=O)NCC(=O)O[P](=O)O + [OH] (hydroxyl radical)	524
C-H	[CH2]C(=O)NCC(=O)OP(=O)(O)O + [H] (hydrogen atom)	414
N-H	CC(=O)[N]CC(=O)OP(=O)(O)O + [H] (hydrogen atom)	462
C-H	CC(=O)N[CH]C(=O)OP(=O)(O)O + [H] (hydrogen atom)	351
O-H	CC(=O)NCC(=O)OP([O])(=O)O + [H] (hydrogen atom)	494

CC(=O)OP(=O)(O)O (acetyl phosphate)

bond	radicals formed	bond dissociation enthalpy (kJ/mol)
C-C	[CH3] (methyl radical) + O=[C]OP(=O)(O)O	406
C-O	C[C]=O (acetyl radical) + [O]P(=O)(O)O	425
O-P	CC([O])=O + O=[P](O)O	461
O-P	CC(=O)O[P](=O)O + [OH] (hydroxyl radical)	517
C-H	[CH2]C(=O)OP(=O)(O)O + [H] (hydrogen atom)	412
O-H	CC(=O)OP([O])(=O)O + [H] (hydrogen atom)	486

CCC(=O)OP(=O)(O)O

bond	radicals formed	bond dissociation enthalpy (kJ/mol)
C-C	[CH3] (methyl radical) + [CH2]C(=O)OP(=O)(O)O	363
C-C	[CH2]C (ethyl radical) + O=[C]OP(=O)(O)O	404
C-O	CC[C]=O + [O]P(=O)(O)O	426
O-P	CCC([O])=O + O=[P](O)O	463
O-P	CCC(=O)O[P](=O)O + [OH] (hydroxyl radical)	516
C-H	[CH2]CC(=O)OP(=O)(O)O + [H] (hydrogen atom)	428
C-H	C[CH]C(=O)OP(=O)(O)O + [H] (hydrogen atom)	389
O-H	CCC(=O)OP([O])(=O)O + [H] (hydrogen atom)	486

CN(C)CC(=O)OP(=O)(O)O

bond	radicals formed	bond dissociation enthalpy (kJ/mol)
C-N	[CH3] (methyl radical) + C[N]CC(=O)OP(=O)(O)O	340
C-N	C[N]C + [CH2]C(=O)OP(=O)(O)O	323
C-C	[CH2]N(C)C + O=[C]OP(=O)(O)O	375
C-O	CN(C)C[C]=O + [O]P(=O)(O)O	429
O-P	CN(C)CC(=O)O[P](=O)O + [OH] (hydroxyl radical)	524
C-H	[CH2]N(C)CC(=O)OP(=O)(O)O + [H] (hydrogen atom)	401
C-H	CN(C)[CH]C(=O)OP(=O)(O)O + [H] (hydrogen atom)	336
O-H	CN(C)CC(=O)OP([O])(=O)O + [H] (hydrogen atom)	434

COC(=O)CC(=O)OP(=O)(O)O

bond	radicals formed	bond dissociation enthalpy (kJ/mol)
C-O	[CH3] (methyl radical) + [O]C(=O)CC(=O)OP(=O)(O)O	385
C-O	C[O] (methoxy radical) + O=[C]CC(=O)OP(=O)(O)O	431
C-C	CO[C]=O + [CH2]C(=O)OP(=O)(O)O	370
C-C	[CH2]C(=O)OC + O=[C]OP(=O)(O)O	381
C-O	COC(=O)C[C]=O + [O]P(=O)(O)O	430
O-P	COC(=O)CC([O])=O + O=[P](O)O	472
O-P	COC(=O)CC(=O)O[P](=O)O + [OH] (hydroxyl radical)	523
C-H	[CH2]OC(=O)CC(=O)OP(=O)(O)O + [H] (hydrogen atom)	422
C-H	COC(=O)[CH]C(=O)OP(=O)(O)O + [H] (hydrogen atom)	411
O-H	COC(=O)CC(=O)OP([O])(=O)O + [H] (hydrogen atom)	495